Deprotonation enthalpies (computed, isolated molecules, 298.15 K, ±0.5 kcal/mol)

OCC#CCCO

ion formed,atom,deprotonation enthalpy (kcal/mol)
[O-]CC#CCCO,O,361.5
[O-]CCC#CCO,O,362.7

[N-]=[N+]=NC(=O)CB(O)O

ion formed,atom,deprotonation enthalpy (kcal/mol)
[N-]=[N+]=NC(=O)[CH-]B(O)O,C,335.4
[N-]=[N+]=NC(=O)CB([O-])O,O,345.7

CC(=O)NC1CC(Br)OC1=O

ion formed,atom,deprotonation enthalpy (kcal/mol)
CC(=O)[N-]C1CC(Br)OC1=O,N,344.0
CC(=O)N[C-]1CC(Br)OC1=O,C,345.6
[CH2-]C(=O)NC1CC(Br)OC1=O,C,362.9

CC(=O)Oc1ccc2cc(C(C)(C)C)oc2c1

ion formed,atom,deprotonation enthalpy (kcal/mol)
[CH2-]C(=O)Oc1ccc2cc(C(C)(C)C)oc2c1,C,361.8